**Tautomeric equilibria, computed (gas phase, 298.15 K, from a machine-learned potential, ±0.7 kcal/mol)**

tautomer A                 tautomer B                 ΔH (A to B) (kcal/mol)  ΔG (A to B) (kcal/mol)
O=C(C=CC=C(O)O)CCc1ccccc1  O=C(O)CC=CC(=O)CCc1ccccc1  -17.5                   -15.7
O=C(O)C=CCC(=O)CCc1ccccc1  O=C(O)CC=CC(=O)CCc1ccccc1  0.3                     1.0
O=C(O)C=CCC(O)=CCc1ccccc1  O=C(O)CC=CC(=O)CCc1ccccc1  -10.8                   -10.0
O=C(O)C=CC=C(O)CCc1ccccc1  O=C(O)CC=CC(=O)CCc1ccccc1  -3.5                    -2.6
N#CC=C(O)Nc1cccc(C#N)c1    N#CCC(=O)Nc1cccc(C#N)c1    -15.5                   -15.7
N#CCC(O)=Nc1cccc(C#N)c1    N#CCC(=O)Nc1cccc(C#N)c1    -12.5                   -12.8
CC=C1C=CC(Br)=CN1          CCc1ccc(Br)cn1             -22.1                   -21.6
OCN1CCCC=C1O               O=C1CCCCN1CO               -23.7                   -23.6